# Dissociation curves, computed (isolated molecules, molecules kept rigid in the shapes that they have in contact, zero with the same shapes far apart, ±0.1 kcal/mol)

## N#CCC(F)F and fluoroform (FC(F)F), N···C

distance (Å)  interaction energy (kcal/mol)
2.83          -2.3
3.03          -4.3
3.23          -4.7
3.43          -4.4
3.63          -3.9
3.93          -3.1
4.23          -2.4
4.73          -1.5
5.23          -1.0
6.23          -0.4
7.23          -0.2
9.23          -0.1

## hydronium ([OH3+]) and chlorobenzene (Clc1ccccc1), H···Cl

distance (Å)  interaction energy (kcal/mol)
1.44          -11.4
1.64          -23.8
1.84          -26.5
2.04          -25.0
2.24          -22.1
2.54          -17.4
2.84          -13.5
3.34          -9.0
3.84          -6.3
4.84          -3.4
5.84          -2.0
7.84          -0.9